Reaction energies (calculated, gas phase, 298.15 K, ±3 kJ/mol)

reaction	type	ΔH (kJ/mol)	Gibbs energy of reaction (kJ/mol)
FC1(Cl)CC(S)(Cl)CCS1 + hydrogen chloride (Cl) ⇌ FC1CC(S)(Cl)CCS1 + chlorine (ClCl)	reverse of the chlorination of a saturated carbon	118	115
O=S1CCC(S)(Cl)CC1F + water (O) ⇌ FC1CC(S)(Cl)CCS1 + hydrogen peroxide (OO)	reverse of the oxidation of the sulfur atom with hydrogen peroxide	203	197
NCSC1(S)CC1F + hydrogen bromide (Br) ⇌ FC1CC1(S)SCBr + ammonia (N)	reverse of the exchange of bromine for amino	-13	-15
FC1(Cl)CC1(S)SCBr + hydrogen chloride (Cl) ⇌ FC1CC1(S)SCBr + chlorine (ClCl)	reverse of the chlorination of a saturated carbon	108	105